## Computed conformers (gas phase, atoms numbered as in the SMILES, hydrogens last, machine-learned potential, ±0.4 kJ/mol)

### N#CCCC(=O)/N=C/N

conformer	shape	energy above the lowest (kJ/mol)
1	C2-C3-C4-C5 -179°; C3-C4-C5-O6 0°; C4-C5-N7-C8 175°; N7-C8-N9-H15 179°	0.0
2	C2-C3-C4-C5 -70°; C3-C4-C5-O6 -13°; C4-C5-N7-C8 -164°; N7-C8-N9-H15 -176°	2.4
3	C2-C3-C4-C5 -58°; C3-C4-C5-O6 145°; C4-C5-N7-C8 157°; N7-C8-N9-H15 172°	5.0
4	C2-C3-C4-C5 177°; C3-C4-C5-O6 122°; C4-C5-N7-C8 -175°; N7-C8-N9-H15 -178°	6.4

### CC(=O)CS(=O)(=O)NCS

conformer	shape	energy above the lowest (kJ/mol)
1	C1-C2-C4-S5 -100°; C2-C4-S5-O6 -176°; C4-S5-N8-C9 -64°; S5-N8-C9-S10 -164°; N8-C9-S10-H19 66°	0.0
2	C1-C2-C4-S5 -90°; C2-C4-S5-O6 -179°; C4-S5-N8-C9 -67°; S5-N8-C9-S10 125°; N8-C9-S10-H19 -58°	0.4
3	C1-C2-C4-S5 91°; C2-C4-S5-O6 -177°; C4-S5-N8-C9 -86°; S5-N8-C9-S10 133°; N8-C9-S10-H19 -70°	0.6
4	C1-C2-C4-S5 -49°; C2-C4-S5-O6 -54°; C4-S5-N8-C9 97°; S5-N8-C9-S10 83°; N8-C9-S10-H19 -69°	6.1

### OCCCOC(=S)Cc1cccs1

conformer	shape	energy above the lowest (kJ/mol)
1	H14-O1-C2-C3 -164°; O1-C2-C3-C4 59°; C2-C3-C4-O5 53°; C3-C4-O5-C6 80°; C4-O5-C6-S7 7°	0.0
2	H14-O1-C2-C3 -174°; O1-C2-C3-C4 -177°; C2-C3-C4-O5 -63°; C3-C4-O5-C6 172°; C4-O5-C6-S7 4°	5.2
3	H14-O1-C2-C3 166°; O1-C2-C3-C4 174°; C2-C3-C4-O5 52°; C3-C4-O5-C6 81°; C4-O5-C6-S7 9°	5.3
4	H14-O1-C2-C3 -70°; O1-C2-C3-C4 -60°; C2-C3-C4-O5 -66°; C3-C4-O5-C6 -176°; C4-O5-C6-S7 -2°	5.5
5	H14-O1-C2-C3 -179°; O1-C2-C3-C4 63°; C2-C3-C4-O5 179°; C3-C4-O5-C6 179°; C4-O5-C6-S7 3°	7.6

### C[S@@](=O)C[C@H](O)CO

conformer	shape	energy above the lowest (kJ/mol)
1	C1-S2-C4-C5 -62°; S2-C4-C5-O6 71°; C4-C5-O6-H15 -107°; C4-C5-C7-O8 82°; C5-C7-O8-H18 -78°; hydrogen bond O6-H···O8 2.08 Å; hydrogen bond O8-H···O3 1.76 Å	0.0
2	C1-S2-C4-C5 -74°; S2-C4-C5-O6 -65°; C4-C5-O6-H15 51°; C4-C5-C7-O8 61°; C5-C7-O8-H18 53°; hydrogen bond O6-H···O3 1.85 Å	1.6
3	C1-S2-C4-C5 -163°; S2-C4-C5-O6 69°; C4-C5-O6-H15 -46°; C4-C5-C7-O8 -178°; C5-C7-O8-H18 -46°; hydrogen bond O6-H···O3 1.92 Å; hydrogen bond O8-H···O6 2.28 Å	7.1
4	C1-S2-C4-C5 -76°; S2-C4-C5-O6 -70°; C4-C5-O6-H15 57°; C4-C5-C7-O8 -62°; C5-C7-O8-H18 -175°; hydrogen bond O6-H···O3 1.92 Å	8.0
5	C1-S2-C4-C5 -77°; S2-C4-C5-O6 -70°; C4-C5-O6-H15 57°; C4-C5-C7-O8 -63°; C5-C7-O8-H18 -81°; hydrogen bond O6-H···O3 1.92 Å	9.5